Computed positions (Å), a relaxed molecule. Atoms in the order of the SMILES, hydrogens last

C=C/C=C(\C(=O)OC(F)(F)F)C1CC1:

Double bonds: C1=C2, C3=C4, C5=O6

Angles: C1–C2–C3 121°, C2–C3–C4 129°, C3–C4–C5 121°, C3–C4–C12 122°, C5–C4–C12 117°, C4–C5–O6 129°, C4–C5–O7 109°, O6–C5–O7 122°, C5–O7–C8 118°, O7–C8–F9 107°, O7–C8–F10 112°, O7–C8–F11 112°, F9–C8–F10 108°, F9–C8–F11 108°, F10–C8–F11 109°, C4–C12–C13 119°, C4–C12–C14 121°, C13–C12–C14 60°, C12–C13–C14 60°, C12–C14–C13 60°

C3=C4 Z: C2 and C5 on the same side

23
C=C/C=C(\C(=O)OC(F)(F)F)C1CC1
C -0.263 -2.047 -3.261
C -0.656 -1.352 -2.183
C 0.303 -0.965 -1.167
C 0.104 -0.269 -0.026
C -1.250 0.206 0.343
O -2.239 0.236 -0.326
O -1.239 0.646 1.665
C -2.394 1.156 2.180
F -2.126 1.515 3.425
F -3.372 0.265 2.205
F -2.809 2.224 1.518
C 1.217 0.049 0.908
C 1.816 1.431 0.904
C 2.612 0.258 0.400
H -0.966 -2.343 -4.024
H 0.772 -2.332 -3.397
H -1.689 -1.067 -2.060
H 1.320 -1.295 -1.350
H 1.129 -0.402 1.887
H 1.444 2.124 0.164
H 2.078 1.867 1.855
H 2.783 0.201 -0.664
H 3.425 -0.106 1.010